## Computed isomers (isolated molecules, 298.15 K)

### C3H3N5O3 (±0.009 eV)

{"isomer": "O=C(O)n1nnnc1/C=N\\O", "enthalpy_above_the_lowest_of_these_ev": 0.000}
{"isomer": "O=C(O)n1nnnc1/C=N/O", "enthalpy_above_the_lowest_of_these_ev": 0.003}

### C14H14N2O3S (±0.013 eV)

{"isomer": "COc1cc(/N=C/c2ccccn2)ccc1S(C)(=O)=O", "enthalpy_above_the_lowest_of_these_ev": 0.000}
{"isomer": "COc1cc(/N=C\\c2ccccn2)ccc1S(C)(=O)=O", "enthalpy_above_the_lowest_of_these_ev": 0.187}

### C9H8F4N2O (±0.03 eV)

{"isomer": "O=C(NCF)Nc1ccc(C(F)(F)F)cc1", "enthalpy_above_the_lowest_of_these_ev": 0.000}
{"isomer": "Cc1cc(C(F)(F)C(F)F)c(/C=N/O)cn1", "enthalpy_above_the_lowest_of_these_ev": 2.735}

### C9H20N2O (±0.01 eV)

{"isomer": "CC(C)(C)[C@@H]1CCC[C@H](NO)N1", "enthalpy_above_the_lowest_of_these_ev": 0.000}
{"isomer": "CC(C)(C)[C@@H]1CCC[C@@H](NO)N1", "enthalpy_above_the_lowest_of_these_ev": 0.083}

### C12H11NO3 (±0.011 eV)

{"isomer": "COC(=O)[C@@H](O)/C=C/c1ccc(C#N)cc1", "enthalpy_above_the_lowest_of_these_ev": 0.000}
{"isomer": "COC(=O)[C@@H](O)/C=C\\c1ccc(C#N)cc1", "enthalpy_above_the_lowest_of_these_ev": 0.117}

### C12H24N4 (±0.011 eV)

{"isomer": "CC[C@@](C)(c1nn[nH]c1CC(C)C)[C@@H](C)N", "enthalpy_above_the_lowest_of_these_ev": 0.000}
{"isomer": "CC[C@@](C)(c1nn[nH]c1CC(C)C)[C@H](C)N", "enthalpy_above_the_lowest_of_these_ev": 0.026}